Computed torsional profiles of C/C(CCl)=N/O (isolated molecules, the rest relaxed at each angle, atoms numbered as in the SMILES, hydrogens last, ±0.1 kcal/mol)

| C1-C2-C3-Cl4 angle (degrees) | torsional energy (kcal/mol) |
| --- | --- |
| 0 | 0.0 |
| 15 | 0.1 |
| 30 | 0.2 |
| 45 | 0.2 |
| 60 | 0.0 |
| 75 | 0.0 |
| 90 | 0.2 |
| 105 | 0.8 |
| 120 | 2.0 |
| 135 | 3.8 |
| 150 | 5.9 |
| 165 | 7.4 |
| 180 | 7.9 |
| 195 | 7.4 |
| 210 | 5.9 |
| 225 | 3.8 |
| 240 | 2.0 |
| 255 | 0.8 |
| 270 | 0.2 |
| 285 | 0.0 |
| 300 | 0.0 |
| 315 | 0.2 |
| 330 | 0.2 |
| 345 | 0.1 |